**Electron affinities of radicals, calculated (gas phase, 298.15 K, machine-learned potential, ±0.5 kcal/mol)**

radical	anion	electron affinity (kcal/mol)
[CH2]S(=O)(=O)C(=C)C=C	C=CC(=C)S([CH2-])(=O)=O	54.5
O=C1[CH]CC(Br)CC1F	O=C1[CH-]CC(Br)CC1F	53.2
O=C1CCC(Br)C[C]1F	O=C1CCC(Br)C[C-]1F	46.1
C1=C(c2ccccc2)N=C(C2CC2)[N]1	c1ccc(-c2c[n-]c(C3CC3)n2)cc1	58.1
C[N]C(=O)c1cccc(CN)c1	C[N-]C(=O)c1cccc(CN)c1	67.3
CNC(=O)c1cccc(C[NH])c1	CNC(=O)c1cccc(C[NH-])c1	30.2
[S]c1cnccc1C1CC1	[S-]c1cnccc1C1CC1	59.3